Computed reaction energies (isolated molecules, 298.15 K, machine-learned potential, ±0.7 kcal/mol)

reaction                                                               heat of reaction (kcal/mol)  Gibbs energy of reaction (kcal/mol)
O=Cc1cc([N+](=O)[O-])ccn1 + OO = O=C(O)c1cc([N+](=O)[O-])ccn1 + O      -87.2                        -85.5
O=Cc1cc([N+](=O)[O-])ccn1 + ClCl = O=Cc1cc([N+](=O)[O-])c(Cl)cn1 + Cl  -21.9                        -21.5